# Bond lengths and angles (computed, gas phase, atoms numbered as in the SMILES, hydrogens last)

## C#CCNC(=O)c1cccc(C=C)c1

bond	length (Å)
C1#C2	1.204
C2-C3	1.460
C3-N4	1.452
N4-C5	1.359
C5=O6	1.221
C5-C7	1.496
C7:C8	1.397
C8:C9	1.388
C9:C10	1.390
C10:C11	1.397
C11-C12	1.469
C12=C13	1.336
C11:C14	1.397
C14:C7	1.389

angle	value (degrees)
C1-C2-C3	179.0
C2-C3-N4	110.1
C3-N4-C5	119.1
N4-C5-O6	121.4
N4-C5-C7	116.3
O6-C5-C7	122.3
C5-C7-C8	123.0
C5-C7-C14	117.0
C8-C7-C14	120.0
C7-C8-C9	119.6
C8-C9-C10	120.1
C9-C10-C11	121.1
C10-C11-C12	119.1
C10-C11-C14	118.3

## O=C(O)c1ccc(CCl)s1

bond	length (Å)
O1=C2	1.204
C2-O3	1.349
C2-C4	1.466
C4:C5	1.371
C5:C6	1.412
C6:C7	1.373
C7-C8	1.485
C8-Cl9	1.796
C7:S10	1.713
S10:C4	1.716

angle	value (degrees)
O1-C2-O3	123.2
O1-C2-C4	124.5
O3-C2-C4	112.3
C2-C4-C5	125.0
C2-C4-S10	123.1
C5-C4-S10	111.9
C4-C5-C6	112.2
C5-C6-C7	112.6
C6-C7-C8	126.8
C6-C7-S10	111.7
C8-C7-S10	121.4
C7-C8-Cl9	111.8
C7-S10-C4	91.6

## O=C(CC1CC1)NCO

bond	length (Å)
O1=C2	1.223
C2-C3	1.515
C3-C4	1.504
C4-C5	1.509
C5-C6	1.504
C2-N7	1.357
N7-C8	1.445
C8-O9	1.402
C6-C4	1.499

angle	value (degrees)
O1-C2-C3	121.7
O1-C2-N7	121.4
C3-C2-N7	116.9
C2-C3-C4	116.1
C3-C4-C5	119.6
C3-C4-C6	119.1
C5-C4-C6	60.0
C4-C5-C6	59.7
C5-C6-C4	60.3
C2-N7-C8	118.5
N7-C8-O9	113.0

## C1CC[C@@H]2[C@H](C1)CCC[C@@H]1CNCO[C@@H]12

bond	length (Å)
C1-C2	1.526
C2-C3	1.530
C3-C4	1.538
C4-C5	1.537
C5-C6	1.527
C5-C7	1.529
C7-C8	1.527
C8-C9	1.529
C9-C10	1.530
C10-C11	1.535
C11-N12	1.462
N12-C13	1.435
C13-O14	1.424
O14-C15	1.426
C6-C1	1.526
C15-C10	1.538
C15-C4	1.532

angle	value (degrees)
C2-C1-C6	111.2
C1-C2-C3	112.1
C2-C3-C4	114.2
C3-C4-C5	109.1
C3-C4-C15	111.5
C5-C4-C15	119.8
C4-C5-C6	112.4
C4-C5-C7	113.8
C6-C5-C7	115.1
C5-C6-C1	109.6
C5-C7-C8	117.4
C7-C8-C9	115.9
C8-C9-C10	115.9
C9-C10-C11	110.1

## CC(=O)Nc1coc(N)n1

bond	length (Å)
C1-C2	1.506
C2=O3	1.216
C2-N4	1.365
N4-C5	1.386
C5:C6	1.349
C6:O7	1.394
O7:C8	1.337
C8-N9	1.367
C8:N10	1.295
N10:C5	1.389

angle	value (degrees)
C1-C2-O3	122.8
C1-C2-N4	115.5
O3-C2-N4	121.7
C2-N4-C5	123.5
N4-C5-C6	131.3
N4-C5-N10	117.9
C6-C5-N10	110.8
C5-C6-O7	106.1
C6-O7-C8	104.4
O7-C8-N9	116.8
O7-C8-N10	115.7
N9-C8-N10	127.4
C8-N10-C5	102.9

## CS/C=C/C(=O)OC[S@@](C)=O

bond	length (Å)
C1-S2	1.802
S2-C3	1.728
C3=C4	1.343
C4-C5	1.463
C5=O6	1.207
C5-O7	1.362
O7-C8	1.411
C8-S9	1.818
S9-C10	1.793
S9=O11	1.480

angle	value (degrees)
C1-S2-C3	100.0
S2-C3-C4	123.7
C3-C4-C5	122.4
C4-C5-O6	124.5
C4-C5-O7	112.3
O6-C5-O7	123.2
C5-O7-C8	116.5
O7-C8-S9	112.5
C8-S9-C10	96.8
C8-S9-O11	107.6
C10-S9-O11	106.8